## Calculated conformers (isolated molecules, atoms numbered as in the SMILES, hydrogens last, machine-learned potential, ±0.004 eV)

### Clc1ccc([C@@H]2CC[C@H](c3ccccc3)C2)cc1

conformer,shape,energy above the lowest (eV)
1,C4-C5-C6-C7 61°; C8-C9-C10-C11 123°,0.000
2,C4-C5-C6-C7 61°; C8-C9-C10-C11 130°,0.003
3,C4-C5-C6-C7 -3°; C8-C9-C10-C11 126°,0.032
4,C4-C5-C6-C7 56°; C8-C9-C10-C11 3°,0.034
5,C4-C5-C6-C7 54°; C8-C9-C10-C11 46°,0.038

### CC(=O)[C@@H]1CCC[C@@H]1C#Cc1c[nH]cn1

conformer,shape,energy above the lowest (eV)
1,C1-C2-C4-C5 -149°,0.000
2,C1-C2-C4-C5 177°,0.001
3,C1-C2-C4-C5 -150°,0.008
4,C1-C2-C4-C5 173°,0.037
5,C1-C2-C4-C5 21°,0.050

### CC(=O)[C@@H]1CCC[C@H]1C#Cc1c[nH]cn1

conformer,shape,energy above the lowest (eV)
1,C1-C2-C4-C5 -145°,0.000
2,C1-C2-C4-C5 -168°,0.022
3,C1-C2-C4-C5 -87°,0.028
4,C1-C2-C4-C5 -75°,0.029
5,C1-C2-C4-C5 -164°,0.043

### O=C(Cn1ccnc1)c1ccc2c(c1)CCC2

conformer,shape,energy above the lowest (eV)
1,O1-C2-C3-N4 119°; C2-C3-N4-C5 -50°; O1-C2-C9-C10 -9°,0.000
2,O1-C2-C3-N4 121°; C2-C3-N4-C5 -48°; O1-C2-C9-C10 -8°,0.001
3,O1-C2-C3-N4 118°; C2-C3-N4-C5 -50°; O1-C2-C9-C10 170°,0.003
4,O1-C2-C3-N4 0°; C2-C3-N4-C5 76°; O1-C2-C9-C10 -179°,0.011
5,O1-C2-C3-N4 2°; C2-C3-N4-C5 -78°; O1-C2-C9-C10 -1°,0.018

### NS(=O)(=O)[C@@]12CCCC[C@@H]1[C@@H](C(=O)OC(=O)O)C[C@H](O)C2

conformer,shape,energy above the lowest (eV)
1,H22-N1-S2-O3 2°; N1-S2-C5-C6 58°; C10-C11-C12-O13 72°; C11-C12-O14-C15 177°; C12-O14-C15-O16 -179°; hydrogen bond O17-H···O13 1.65 Å,0.000
2,H22-N1-S2-O3 6°; N1-S2-C5-C6 -66°; C10-C11-C12-O13 146°; C11-C12-O14-C15 172°; C12-O14-C15-O16 -127°; hydrogen bond N1-H···O16 2.08 Å,0.029
3,H22-N1-S2-O3 147°; N1-S2-C5-C6 -72°; C10-C11-C12-O13 -41°; C11-C12-O14-C15 -167°; C12-O14-C15-O16 2°; hydrogen bond N1-H···O13 2.26 Å,0.099
4,H22-N1-S2-O3 134°; N1-S2-C5-C6 56°; C10-C11-C12-O13 59°; C11-C12-O14-C15 180°; C12-O14-C15-O16 -179°; hydrogen bond O17-H···O13 1.65 Å,0.109
5,H22-N1-S2-O3 -6°; N1-S2-C5-C6 -68°; C10-C11-C12-O13 34°; C11-C12-O14-C15 -176°; C12-O14-C15-O16 -179°; hydrogen bond O17-H···O13 1.65 Å,0.113

### NS(=O)(=O)[C@@]12CCCC[C@@H]1[C@H](C(=O)OC(=O)O)C[C@@H](O)C2

conformer,shape,energy above the lowest (eV)
1,H22-N1-S2-O3 125°; N1-S2-C5-C6 -62°; C10-C11-C12-O13 -117°; C11-C12-O14-C15 -151°; C12-O14-C15-O16 37°; S2 on C5 equatorial; C21 on C5 axial; C11 on C10 equatorial; S2 on C5 axial; C6 on C5 equatorial; C9 on C10 axial; C12 on C11 equatorial; O20 on C19 axial; hydrogen bond O20-H···O4 1.87 Å,0.000
2,H22-N1-S2-O3 32°; N1-S2-C5-C6 -170°; C10-C11-C12-O13 -124°; C11-C12-O14-C15 -180°; C12-O14-C15-O16 179°; S2 on C5 equatorial; C21 on C5 axial; C11 on C10 equatorial; S2 on C5 axial; C6 on C5 equatorial; C9 on C10 axial; C12 on C11 equatorial; O20 on C19 axial; hydrogen bond N1-H···O20 2.11 Å; hydrogen bond O17-H···O13 1.65 Å,0.029
3,H22-N1-S2-O3 130°; N1-S2-C5-C6 59°; C10-C11-C12-O13 14°; C11-C12-O14-C15 -156°; C12-O14-C15-O16 38°; S2 on C5 equatorial; C21 on C5 axial; C11 on C10 equatorial; S2 on C5 axial; C6 on C5 equatorial; C9 on C10 axial; C12 on C11 equatorial; O20 on C19 axial; hydrogen bond O20-H···O3 1.83 Å,0.079
4,H22-N1-S2-O3 -21°; N1-S2-C5-C6 73°; C10-C11-C12-O13 -121°; C11-C12-O14-C15 -149°; C12-O14-C15-O16 33°; hydrogen bond O20-H···O4 1.87 Å,0.128
5,H22-N1-S2-O3 -5°; N1-S2-C5-C6 -178°; C10-C11-C12-O13 -114°; C11-C12-O14-C15 -179°; C12-O14-C15-O16 -180°; hydrogen bond O17-H···O13 1.66 Å,0.201